## Bonds broken and formed (computed, gas phase, 298.15 K, bond dissociation enthalpies in kJ/mol, ±2 kJ/mol)

C=C(C(=O)OC)C1CC1 + N (ammonia) → C=C(C(N)=O)C1CC1 + CO (methanol)
Broken: C-O in C=C(C(=O)OC)C1CC1 412.5, N-H in N (ammonia) 448.6
Formed: C-N in C=C(C(N)=O)C1CC1 408.8, O-H in CO (methanol) 438.1
ΔH = 861.1 - 846.9 = 14.2 kJ/mol

FC(F)(F)c1ccc(PCCCl)cc1 + CCl (chloromethane) → CCCl (chloroethane) + FC(F)(F)c1ccc(PCCl)cc1
Broken: C-C in FC(F)(F)c1ccc(PCCCl)cc1 356.3, C-Cl in CCl (chloromethane) 349.7
Formed: C-C in CCCl (chloroethane) 373.0, C-Cl in FC(F)(F)c1ccc(PCCl)cc1 332.5
ΔH = 706.0 - 705.5 = 0.5 kJ/mol

CCOC(=O)C(N)C(C)(C)C + C (methane) → CC (ethane) + CCOC(=O)C(N)C(C)C
Broken: C-C in CCOC(=O)C(N)C(C)(C)C 364.6, C-H in C (methane) 438.0
Formed: C-C in CC (ethane) 376.5, C-H in CCOC(=O)C(N)C(C)C 408.3
ΔH = 802.6 - 784.8 = 17.8 kJ/mol